**Computed electron affinities of radicals (gas phase, 298.15 K, ±2 kJ/mol)**

{"radical": "C=CCC([NH])=NC", "anion": "C=CCC([NH-])=NC", "electron_affinity_kj_per_mol": 206}
{"radical": "C=CCCC(=NC)c1ccc([NH])cc1", "anion": "C=CCCC(=NC)c1ccc([NH-])cc1", "electron_affinity_kj_per_mol": 192}
{"radical": "CC#CCC(C[NH])=NC", "anion": "CC#CCC(C[NH-])=NC", "electron_affinity_kj_per_mol": 113}